**Tautomeric equilibria (calculated, isolated molecules, 298.15 K, ±4 kJ/mol)**

{"tautomer_a": "CC(=O)Nc1ccc(CN)c(C(N)=O)c1", "tautomer_b": "C=C(O)Nc1ccc(CN)c(C(=N)O)c1", "delta_h_a_to_b_kj_per_mol": 152, "delta_g_a_to_b_kj_per_mol": 157, "b_at_equilibrium": "<1"}
{"tautomer_a": "CC(=O)Nc1ccc(CN)c(C(N)=O)c1", "tautomer_b": "CC(O)=Nc1ccc(CN)c(C(=N)O)c1", "delta_h_a_to_b_kj_per_mol": 103, "delta_g_a_to_b_kj_per_mol": 105, "b_at_equilibrium": "<1"}
{"tautomer_a": "CC(=O)Nc1ccc(CN)c(C(N)=O)c1", "tautomer_b": "C=C(O)Nc1ccc(CN)c(C(N)=O)c1", "delta_h_a_to_b_kj_per_mol": 104, "delta_g_a_to_b_kj_per_mol": 107, "b_at_equilibrium": "<1"}
{"tautomer_a": "CC(=O)Nc1ccc(CN)c(C(N)=O)c1", "tautomer_b": "CC(O)=Nc1ccc(CN)c(C(N)=O)c1", "delta_h_a_to_b_kj_per_mol": 43, "delta_g_a_to_b_kj_per_mol": 45, "b_at_equilibrium": "<1"}
{"tautomer_a": "CC(=O)Nc1ccc(NC(=O)NC2NC2O)c(P(C)C)c1", "tautomer_b": "C=C(O)Nc1ccc(NC(=O)NC2NC2O)c(P(C)C)c1", "delta_h_a_to_b_kj_per_mol": 111, "delta_g_a_to_b_kj_per_mol": 111, "b_at_equilibrium": "<1"}
{"tautomer_a": "CC(=O)Nc1ccc(NC(=O)NC2NC2O)c(P(C)C)c1", "tautomer_b": "C=C(O)Nc1ccc(N=C(O)NC2NC2O)c(P(C)C)c1", "delta_h_a_to_b_kj_per_mol": 164, "delta_g_a_to_b_kj_per_mol": 167, "b_at_equilibrium": "<1"}
{"tautomer_a": "CC(=O)Nc1ccc(NC(=O)NC2NC2O)c(P(C)C)c1", "tautomer_b": "CC(O)=Nc1ccc(NC(O)=NC2NC2O)c(P(C)C)c1", "delta_h_a_to_b_kj_per_mol": 96, "delta_g_a_to_b_kj_per_mol": 101, "b_at_equilibrium": "<1"}
{"tautomer_a": "CC(=O)Nc1ccc(NC(=O)NC2NC2O)c(P(C)C)c1", "tautomer_b": "C=C(O)Nc1ccc(NC(O)=NC2NC2O)c(P(C)C)c1", "delta_h_a_to_b_kj_per_mol": 151, "delta_g_a_to_b_kj_per_mol": 156, "b_at_equilibrium": "<1"}
{"tautomer_a": "CC(=O)Nc1ccc2cnc(O)nc2c1", "tautomer_b": "CC(=O)Nc1ccc2cnc(=O)[nH]c2c1", "delta_h_a_to_b_kj_per_mol": -8, "delta_g_a_to_b_kj_per_mol": -9, "b_at_equilibrium": 97}
{"tautomer_a": "CC(=O)Nc1ccc2cnc(O)nc2c1", "tautomer_b": "C=C(O)N=c1ccc2cnc(O)[nH]c-2c1", "delta_h_a_to_b_kj_per_mol": 171, "delta_g_a_to_b_kj_per_mol": 174, "b_at_equilibrium": "<1"}
{"tautomer_a": "CC(=O)Nc1ccc2cnc(O)nc2c1", "tautomer_b": "C=C(O)Nc1ccc2cnc(=O)[nH]c2c1", "delta_h_a_to_b_kj_per_mol": 93, "delta_g_a_to_b_kj_per_mol": 94, "b_at_equilibrium": "<1"}
{"tautomer_a": "CC(=O)Nc1cccc(C(N)=O)c1C(=O)NC1CCC1C(=O)O", "tautomer_b": "C=C(O)Nc1cccc(C(N)=O)c1C(O)=NC1CCC1C(=O)O", "delta_h_a_to_b_kj_per_mol": 177, "delta_g_a_to_b_kj_per_mol": 175, "b_at_equilibrium": "<1"}
{"tautomer_a": "CC(=O)Nc1cccc(C(N)=O)c1C(=O)NC1CCC1C(=O)O", "tautomer_b": "CC(O)=Nc1cccc(C(N)=O)c1C(=O)NC1CCC1C(=O)O", "delta_h_a_to_b_kj_per_mol": 50, "delta_g_a_to_b_kj_per_mol": 51, "b_at_equilibrium": "<1"}
{"tautomer_a": "CC(=O)Nc1cccc(C(N)=O)c1C(=O)NC1CCC1C(=O)O", "tautomer_b": "CC(=O)N=C1C=CC=C(C(=N)O)C1C(=O)NC1CCC1C(=O)O", "delta_h_a_to_b_kj_per_mol": 204, "delta_g_a_to_b_kj_per_mol": 201, "b_at_equilibrium": "<1"}
{"tautomer_a": "CC(=O)Nc1cccc(CNC2CCCc3nnccc3C2)c1", "tautomer_b": "CC(O)=Nc1cccc(CNC2CCCc3nnccc3C2)c1", "delta_h_a_to_b_kj_per_mol": 46, "delta_g_a_to_b_kj_per_mol": 48, "b_at_equilibrium": "<1"}
{"tautomer_a": "CC(=O)Nc1cccc(CNC2CCCc3nnccc3C2)c1", "tautomer_b": "C=C(O)Nc1cccc(CNC2CCCc3nnccc3C2)c1", "delta_h_a_to_b_kj_per_mol": 107, "delta_g_a_to_b_kj_per_mol": 107, "b_at_equilibrium": "<1"}
{"tautomer_a": "CC(=O)Nc1cccc(CSc2cncc(SC3CC3)c2)n1", "tautomer_b": "C=C(O)Nc1cccc(CSc2cncc(SC3CC3)c2)n1", "delta_h_a_to_b_kj_per_mol": 83, "delta_g_a_to_b_kj_per_mol": 87, "b_at_equilibrium": "<1"}
{"tautomer_a": "CC(=O)Nc1cccc(CSc2cncc(SC3CC3)c2)n1", "tautomer_b": "CC(=O)N=c1cccc(CSc2cncc(SC3CC3)c2)[nH]1", "delta_h_a_to_b_kj_per_mol": 23, "delta_g_a_to_b_kj_per_mol": 25, "b_at_equilibrium": "<1"}
{"tautomer_a": "CC(=O)Nc1cccc(CSc2cncc(SC3CC3)c2)n1", "tautomer_b": "C=C(O)N=c1cccc(CSc2cncc(SC3CC3)c2)[nH]1", "delta_h_a_to_b_kj_per_mol": 136, "delta_g_a_to_b_kj_per_mol": 142, "b_at_equilibrium": "<1"}
{"tautomer_a": "CC(=O)Nc1cccc(CSc2cncc(SC3CC3)c2)n1", "tautomer_b": "CC(O)=Nc1cccc(CSc2cncc(SC3CC3)c2)n1", "delta_h_a_to_b_kj_per_mol": 23, "delta_g_a_to_b_kj_per_mol": 27, "b_at_equilibrium": "<1"}
{"tautomer_a": "CC(=O)Nc1cccc2c(NS(=O)(=O)c3ccc[nH]3)cccc12", "tautomer_b": "CC(O)=Nc1cccc2c(NS(=O)(=O)c3ccc[nH]3)cccc12", "delta_h_a_to_b_kj_per_mol": 33, "delta_g_a_to_b_kj_per_mol": 35, "b_at_equilibrium": "<1"}
{"tautomer_a": "CC(=O)Nc1cccc2c(NS(=O)(=O)c3ccc[nH]3)cccc12", "tautomer_b": "C=C(O)Nc1cccc2c(NS(=O)(=O)c3ccc[nH]3)cccc12", "delta_h_a_to_b_kj_per_mol": 97, "delta_g_a_to_b_kj_per_mol": 100, "b_at_equilibrium": "<1"}